# Reaction energies (computed, isolated molecules, 298.15 K, machine-learned potential, ±3 kJ/mol)

reaction	type	reaction enthalpy (kJ/mol)
C1CC2CNOC2C1 + ClCl = ClC1CCC2ONCC12 + Cl	chlorination of a saturated carbon	-126
C1CC2CNOC2C1 + ClCl = ClC1CCC2CNOC12 + Cl	chlorination of a saturated carbon	-125